**Conformers of CS[C@@H]1CC[C@](C(F)(F)F)(S(N)(=O)=O)CC1 (computed, isolated molecules, atoms numbered as in the SMILES, hydrogens last, from a machine-learned potential, ±0.1 kcal/mol)**

| conformer | shape | energy above the lowest (kcal/mol) |
| --- | --- | --- |
| 1 | C1-S2-C3-C4 67°; C5-C6-C7-F8 168°; C5-C6-S11-N12 49°; C6-S11-N12-H25 99°; S2 on C3 equatorial; C7 on C6 equatorial; S11 on C6 axial | 0.00 |
| 2 | C1-S2-C3-C4 -170°; C5-C6-C7-F8 -69°; C5-C6-S11-N12 49°; C6-S11-N12-H25 100°; S2 on C3 equatorial; C7 on C6 equatorial; S11 on C6 axial | 0.21 |
| 3 | C1-S2-C3-C4 -69°; C5-C6-C7-F8 -69°; C5-C6-S11-N12 48°; C6-S11-N12-H25 101°; S2 on C3 equatorial; C7 on C6 equatorial; S11 on C6 axial | 0.23 |
| 4 | C1-S2-C3-C4 -73°; C5-C6-C7-F8 48°; C5-C6-S11-N12 50°; C6-S11-N12-H25 -130°; S2 on C3 axial; C7 on C6 axial; S11 on C6 equatorial | 0.38 |
| 5 | C1-S2-C3-C4 -73°; C5-C6-C7-F8 -179°; C5-C6-S11-N12 -62°; C6-S11-N12-H25 115°; S2 on C3 axial; C7 on C6 axial; S11 on C6 equatorial | 1.46 |